## Computed effects of one substituent (gas phase)

### Length of the C=O bond

substituent: molecule, length of the C=O bond (Å)
chloro: O=C(CC(F)(F)F)Nc1cccc(Cl)c1, 1.213
carboxy: O=C(CC(F)(F)F)Nc1cccc(C(=O)O)c1, 1.213
methoxycarbonyl: COC(=O)c1cccc(NC(=O)CC(F)(F)F)c1, 1.214
ethyl: CCc1cccc(NC(=O)CC(F)(F)F)c1, 1.214
mercapto: O=C(CC(F)(F)F)Nc1cccc(S)c1, 1.214

substituent: molecule, length of the C=O bond (Å)
H: CN(C=O)CF, 1.208
phenyl: O=CN(CF)Cc1ccccc1, 1.210
4-methylphenyl: Cc1ccc(CN(C=O)CF)cc1, 1.211
trimethylsilyl: C[Si](C)(C)CN(C=O)CF, 1.211
hydroxy: O=CN(CO)CF, 1.213

### Length of the N:N bond

substituent: molecule, length of the N:N bond (Å)
methoxycarbonyl: COC(=O)c1cc(C(N)=O)n[nH]1, 1.328
methylsulfonyl: CS(=O)(=O)c1cc(C(N)=O)n[nH]1, 1.329
phenyl: NC(=O)c1cc(-c2ccccc2)[nH]n1, 1.338
benzyl: NC(=O)c1cc(Cc2ccccc2)[nH]n1, 1.339
amino: NC(=O)c1cc(N)[nH]n1, 1.345